Conformers (calculated, isolated molecules, atoms numbered as in the SMILES, hydrogens last, ±0.1 kcal/mol):

C[Si](C)(C)[C@H]1C[C@H](CO)[C@@H]([Si](C)(C)C)C1:

conformer: shape | energy above the lowest (kcal/mol)
1: C1-Si2-C5-C6 -57°; C6-C7-C8-O9 68°; C7-C8-O9-H31 -178°; C7-C10-Si11-C12 -179° | 0.00
2: C1-Si2-C5-C6 -177°; C6-C7-C8-O9 -66°; C7-C8-O9-H31 -70°; C7-C10-Si11-C12 160° | 1.02

C[Si](C)(C)[C@H]1C[C@H](CO)CCS1:

1: C1-Si2-C5-C6 58°; C6-C7-C8-O9 58°; C7-C8-O9-H28 178°; Si2 on C5 equatorial; C8 on C7 axial | 0.00
2: C1-Si2-C5-C6 178°; C6-C7-C8-O9 175°; C7-C8-O9-H28 179°; Si2 on C5 equatorial; C8 on C7 axial | 0.11
3: C1-Si2-C5-C6 38°; C6-C7-C8-O9 64°; C7-C8-O9-H28 -72°; Si2 on C5 axial; C8 on C7 equatorial | 0.28
4: C1-Si2-C5-C6 39°; C6-C7-C8-O9 174°; C7-C8-O9-H28 72°; Si2 on C5 axial; C8 on C7 equatorial | 0.48
5: C1-Si2-C5-C6 -62°; C6-C7-C8-O9 -66°; C7-C8-O9-H28 -179°; Si2 on C5 equatorial; C8 on C7 axial | 1.38